Tautomers, computed (isolated molecules, 298.15 K, machine-learned potential, ±0.5 kcal/mol):

| tautomer A | tautomer B | ΔH (A to B) (kcal/mol) | ΔG (A to B) (kcal/mol) | B at equilibrium (%) |
| --- | --- | --- | --- | --- |
| O=CCC=Cc1cccc(C2CC2)c1 | OC=CC=Cc1cccc(C2CC2)c1 | 3.2 | 3.6 | <1 |
| N#CC1CCCC([N+](=O)[O-])N1 | N#CC1CCCC(=[N+]([O-])O)N1 | 9.9 | 9.4 | <1 |
| CC(=O)Oc1cnc(Cl)nc1 | C=C(O)Oc1cnc(Cl)nc1 | 25.9 | 26.5 | <1 |